**Torsional energies, computed (isolated molecules, the rest relaxed at each angle, atoms numbered as in the SMILES, hydrogens last, machine-learned potential, ±0.1 kcal/mol)**

O=C1CC[C@@H](C(F)F)N1

C4-C5-C6-F7 angle (degrees): relative energy (kcal/mol)
0: 6.5
30: 3.3
60: 1.2
90: 3.5
120: 5.1
150: 2.0
180: 0.0
210: 2.6
240: 5.0
270: 3.2
300: 2.0
330: 4.8

C=C[C@@H]1CN1C#N

C1-C2-C3-C4 angle (degrees): relative energy (kcal/mol)
0: 2.0
30: 2.4
60: 3.4
90: 3.4
120: 3.1
150: 3.0
180: 1.0
210: 0.0
240: 1.2
270: 3.0
300: 2.5
330: 1.7